Calculated reaction energies (gas phase, 298.15 K, ±0.02 to 0.05 eV):

| reaction | ΔH (eV) | ΔG (eV) |
| --- | --- | --- |
| COC(=O)CN=C(CS)OC + hydrogen ([H][H]) = COC(=O)CNC(CS)OC | -0.613 | -0.248 |
| COC(=O)CN=C(CS)OC + water (O) = methanol (CO) + COC(CS)=NCC(=O)O | 0.189 | 0.131 |
| FC1COOC1 + chlorine (ClCl) = FC1COOC1Cl + hydrogen chloride (Cl) | -1.318 | -1.305 |
| FC1COOC1 + chlorine (ClCl) = FC1(Cl)COOC1 + hydrogen chloride (Cl) | -1.268 | -1.237 |
| NCc1nc(Cl)co1 + chlorine (ClCl) = NCc1nc(Cl)c(Cl)o1 + hydrogen chloride (Cl) | -1.079 | -1.058 |
| NCc1nc(Cl)co1 + chlorine (ClCl) = NC(Cl)c1nc(Cl)co1 + hydrogen chloride (Cl) | -1.355 | -1.311 |
| CS(=O)(=O)CC(N)CC=O + hydrogen ([H][H]) = CS(=O)(=O)CC(N)CCO | -0.771 | -0.383 |
| CS(=O)(=O)CC(N)CC=O + water (O) = CS(=O)(=O)CC(N)CC(O)O | -0.366 | 0.160 |
| CC(=O)Oc1ccc2cc(S)oc2c1 + chlorine (ClCl) = CC(=O)Oc1cc2oc(S)cc2cc1Cl + hydrogen chloride (Cl) | -1.206 | -1.179 |
| CC(=O)Oc1ccc2cc(S)oc2c1 + methane (C) = ethane (CC) + O=COc1ccc2cc(S)oc2c1 | 0.444 | 0.435 |
| C=CC(=O)CB(O)O + hydrogen chloride (Cl) = CC(Cl)C(=O)CB(O)O | -0.593 | -0.125 |
| C=CC(=O)CB(O)O + hydrogen cyanide (C#N) = C=CC(O)(C#N)CB(O)O | -0.205 | 0.288 |
| COC(=O)C(CO)C(O)c1snc(C(=O)Oc2cnsn2)c1F + chlorine (ClCl) = O=C(Oc1cnsn1)c1nsc(C(O)C(CO)C(=O)OCCl)c1F + hydrogen chloride (Cl) | -1.187 | -1.159 |
| COC(=O)C(CO)C(O)c1snc(C(=O)Oc2cnsn2)c1F + methane (C) = methanol (CO) + COC(=O)C(C)C(O)c1snc(C(=O)Oc2cnsn2)c1F | 0.251 | 0.132 |
| CS(=O)C(F)Cl + water (O) = CS(=O)C(O)F + hydrogen chloride (Cl) | -0.387 | -0.343 |
| CS(=O)C(F)Cl + chlorine (ClCl) = O=S(CCl)C(F)Cl + hydrogen chloride (Cl) | -0.993 | -0.969 |
| CCOC(=O)c1cccc(Cc2ccccc2)c1 + methane (C) = CCOC=O + Cc1cccc(Cc2ccccc2)c1 | 0.441 | 0.292 |
| CCOC(=O)c1cccc(Cc2ccccc2)c1 + methane (C) = CCOC(=O)c1cccc(C)c1 + toluene (Cc1ccccc1) | 0.112 | -0.065 |
| O=C(Nc1cccc([N+](=O)[O-])c1)c1ccc2nc[nH]c2c1 + water (O) = Nc1cccc([N+](=O)[O-])c1 + O=C(O)c1ccc2nc[nH]c2c1 | 0.030 | -0.072 |
| O=C(Nc1cccc([N+](=O)[O-])c1)c1ccc2nc[nH]c2c1 + nitric acid (O[N+](=O)[O-]) = O=C(Nc1cccc([N+](=O)[O-])c1)c1ccc2nc[nH]c2c1[N+](=O)[O-] + water (O) | -1.138 | -1.049 |
| CSCCOS(C)(=O)=O + water (O) = CS(=O)(=O)O + CSCCO | 0.152 | 0.054 |
| CSCCOS(C)(=O)=O + methane (C) = CCSC + methyl methanesulfonate (COS(C)(=O)=O) | 0.267 | 0.108 |
| [O-][N+]#CC1CC1 + methane (C) = C#[N+][O-] + methylcyclopropane (CC1CC1) | 0.302 | 0.233 |
| [O-][N+]#CC1CC1 + chlorine (ClCl) = [O-][N+]#CC1CC1Cl + hydrogen chloride (Cl) | -1.144 | -1.125 |